Enthalpies of homolysis of COC1CCCCC(N)(OC(=O)c2cnc(N)nc2)C1, computed (gas phase, 298.15 K, some bonds left out, ±3 kJ/mol)

| bond | radicals formed | enthalpy of homolysis (kJ/mol) |
| --- | --- | --- |
| C-O | methyl radical ([CH3]) + Nc1ncc(C(=O)OC2(N)CCCCC([O])C2)cn1 | 348 |
| C-O | methoxy radical (C[O]) + Nc1ncc(C(=O)OC2(N)C[CH]CCCC2)cn1 | 351 |
| C-N | COC1CCCC[C](OC(=O)c2cnc(N)nc2)C1 + amino radical ([NH2]) | 372 |
| C-O | COC1CCCC[C](N)C1 + Nc1ncc(C([O])=O)cn1 | 371 |
| C-O | COC1CCCCC(N)([O])C1 + Nc1ncc([C]=O)cn1 | 416 |
| C-C | COC1CCCCC(N)(O[C]=O)C1 + Nc1nc[c]cn1 | 453 |
| C-N | COC1CCCCC(N)(OC(=O)c2cn[c]nc2)C1 + amino radical ([NH2]) | 470 |
| C-H | [CH2]OC1CCCCC(N)(OC(=O)c2cnc(N)nc2)C1 + hydrogen atom ([H]) | 396 |
| C-H | CO[C]1CCCCC(N)(OC(=O)c2cnc(N)nc2)C1 + hydrogen atom ([H]) | 386 |
| C-H | COC1[CH]CCCC(N)(OC(=O)c2cnc(N)nc2)C1 + hydrogen atom ([H]) | 404 |
| C-H | COC1C[CH]CCC(N)(OC(=O)c2cnc(N)nc2)C1 + hydrogen atom ([H]) | 404 |
| C-H | COC1CC[CH]CC(N)(OC(=O)c2cnc(N)nc2)C1 + hydrogen atom ([H]) | 413 |
| C-H | COC1CCC[CH]C(N)(OC(=O)c2cnc(N)nc2)C1 + hydrogen atom ([H]) | 415 |
| N-H | COC1CCCCC(N)(OC(=O)c2cnc([NH])nc2)C1 + hydrogen atom ([H]) | 441 |
| C-H | COC1[CH]C(N)(OC(=O)c2cnc(N)nc2)CCCC1 + hydrogen atom ([H]) | 411 |